Effects of one substituent (calculated, gas phase, 298.15 K, ±0.6 kcal/mol)

Bond dissociation enthalpy

substituent     molecule                 product                          bond dissociation enthalpy (kcal/mol)
2-furyl         CP(C)c1cccc(Cc2ccco2)c1  CP(C)c1[c]c(Cc2ccco2)ccc1 + [H]  111.5
2-oxopropyl     CC(=O)CCc1cccc(P(C)C)c1  CC(=O)CCc1[c]c(P(C)C)ccc1 + [H]  111.7
methyl          CCc1cccc(P(C)C)c1        CCc1[c]c(P(C)C)ccc1 + [H]        111.2
carbamoyl       CP(C)c1cccc(CC(N)=O)c1   CP(C)c1[c]c(CC(N)=O)ccc1 + [H]   111.4
vinyl           C=CCc1cccc(P(C)C)c1      C=CCc1[c]c(P(C)C)ccc1 + [H]      111.4
H               Cc1cccc(P(C)C)c1         Cc1[c]c(P(C)C)ccc1 + [H]         111.2
methylsulfinyl  CP(C)c1cccc(CS(C)=O)c1   CP(C)c1[c]c(CS(C)=O)ccc1 + [H]   112.1
cyclobutyl      CP(C)c1cccc(CC2CCC2)c1   CP(C)c1[c]c(CC2CCC2)ccc1 + [H]   111.0

Deprotonation enthalpy

substituent        molecule                           product                            deprotonation enthalpy (kcal/mol)
phenoxy            c1ccc(Oc2cc(-c3ccccc3)[nH]n2)cc1   c1ccc(Oc2cc(-c3ccccc3)[n-]n2)cc1   338.6
ethynyl            C#Cc1cc(-c2ccccc2)[nH]n1           C#Cc1cc(-c2ccccc2)[n-]n1           338.7
nitro              O=[N+]([O-])c1cc(-c2ccccc2)[nH]n1  O=[N+]([O-])c1cc(-c2ccccc2)[n-]n1  327.1
acetyl             CC(=O)c1cc(-c2ccccc2)[nH]n1        CC(=O)c1cc(-c2ccccc2)[n-]n1        335.2
dimethylphosphino  CP(C)c1cc(-c2ccccc2)[nH]n1         CP(C)c1cc(-c2ccccc2)[n-]n1         340.2
vinyl              C=Cc1cc(-c2ccccc2)[nH]n1           C=Cc1cc(-c2ccccc2)[n-]n1           342.4
mercapto           Sc1cc(-c2ccccc2)[nH]n1             Sc1cc(-c2ccccc2)[n-]n1             340.2
amino              Nc1cc(-c2ccccc2)[nH]n1             Nc1cc(-c2ccccc2)[n-]n1             347.7
bromo              Brc1cc(-c2ccccc2)[nH]n1            Brc1cc(-c2ccccc2)[n-]n1            337.1
H                  c1ccc(-c2ccn[nH]2)cc1              c1ccc(-c2ccn[n-]2)cc1              346.3
hydroxymethyl      OCc1cc(-c2ccccc2)[nH]n1            OCc1cc(-c2ccccc2)[n-]n1            339.9
carboxy            O=C(O)c1cc(-c2ccccc2)[nH]n1        O=C(O)c1cc(-c2ccccc2)[n-]n1        328.1

Exchange of bromine for amino with N

substituent                molecule                       product                            reaction enthalpy (kcal/mol)
ethyl                      CCC(Br)CO                      CCC(N)CO + Br                      4.6
hydroxymethyl              OCC(Br)CO                      NC(CO)CO + Br                      3.8
4-nitrophenyl              O=[N+]([O-])c1ccc(C(Br)CO)cc1  NC(CO)c1ccc([N+](=O)[O-])cc1 + Br  3.4
methoxycarbonyl            COC(=O)C(Br)CO                 COC(=O)C(N)CO + Br                 1.1
dimethylamino              CN(C)C(Br)CO                   CN(C)C(N)CO + Br                   7.8
cyclopropyl                OCC(Br)C1CC1                   NC(CO)C1CC1 + Br                   4.1
ethynyl                    C#CC(Br)CO                     C#CC(N)CO + Br                     1.5
phenyl                     OCC(Br)c1ccccc1                NC(CO)c1ccccc1 + Br                4.0
acetyl                     CC(=O)C(Br)CO                  CC(=O)C(N)CO + Br                  1.9
carboxy                    O=C(O)C(Br)CO                  NC(CO)C(=O)O + Br                  0.3
mercapto                   OCC(S)Br                       NC(S)CO + Br                       0.7
cyano                      N#CC(Br)CO                     N#CC(N)CO + Br                     -0.7
carboxymethyl              O=C(O)CC(Br)CO                 NC(CO)CC(=O)O + Br                 1.9
2-oxopropyl                CC(=O)CC(Br)CO                 CC(=O)CC(N)CO + Br                 2.8
4-pyridyl                  OCC(Br)c1ccncc1                NC(CO)c1ccncc1 + Br                3.4
hydroxy                    OCC(O)Br                       NC(O)CO + Br                       2.0
fluoro                     OCC(F)Br                       NC(F)CO + Br                       -5.9
benzyl                     OCC(Br)Cc1ccccc1               NC(CO)Cc1ccccc1 + Br               4.1
methylthio                 CSC(Br)CO                      CSC(N)CO + Br                      2.2
allyl                      C=CCC(Br)CO                    C=CCC(N)CO + Br                    4.1
formyl                     O=CC(Br)CO                     NC(C=O)CO + Br                     1.8
4-(trifluoromethyl)phenyl  OCC(Br)c1ccc(C(F)(F)F)cc1      NC(CO)c1ccc(C(F)(F)F)cc1 + Br      3.6
cyclobutyl                 OCC(Br)C1CCC1                  NC(CO)C1CCC1 + Br                  4.9
isopropyl                  CC(C)C(Br)CO                   CC(C)C(N)CO + Br                   4.8
phenoxy                    OCC(Br)Oc1ccccc1               NC(CO)Oc1ccccc1 + Br               -0.4
tert-butyl                 CC(C)(C)C(Br)CO                CC(C)(C)C(N)CO + Br                4.7
dihydroxyboryl             OCC(Br)B(O)O                   NC(CO)B(O)O + Br                   7.0
trifluoromethyl            OCC(Br)C(F)(F)F                NC(CO)C(F)(F)F + Br                -1.4
vinyl                      C=CC(Br)CO                     C=CC(N)CO + Br                     4.6
4-aminophenyl              Nc1ccc(C(Br)CO)cc1             Nc1ccc(C(N)CO)cc1 + Br             4.6
chloromethyl               OCC(Br)CCl                     NC(CO)CCl + Br                     2.8
trifluoromethoxy           OCC(Br)OC(F)(F)F               NC(CO)OC(F)(F)F + Br               -5.2
methoxy                    COC(Br)CO                      COC(N)CO + Br                      2.3
nitro                      O=[N+]([O-])C(Br)CO            NC(CO)[N+](=O)[O-] + Br            -7.1
acetoxy                    CC(=O)OC(Br)CO                 CC(=O)OC(N)CO + Br                 -3.5
trimethylsilyl             C[Si](C)(C)C(Br)CO             C[Si](C)(C)C(N)CO + Br             8.1
silyl                      OCC([SiH3])Br                  NC([SiH3])CO + Br                  6.6
amino                      NC(Br)CO                       NC(N)CO + Br                       5.5
cyanomethyl                N#CCC(Br)CO                    N#CCC(N)CO + Br                    1.7
bromo                      OCC(Br)Br                      NC(Br)CO + Br                      -4.8